Molecules in contact, computed (isolated molecules, best geometry found, against the relaxed molecules far apart, ±0.004 eV)

pair: energy gained on contact (eV)
- CP(C)/C=C/S with water, O: 0.237
- CO[C@@H]1C=N1 with acetaldehyde, CC=O: 0.219
- C=CC[SiH2]C with benzonitrile, N#Cc1ccccc1: 0.165
- aniline, Nc1ccccc1 with nitromethane, C[N+](=O)[O-]: 0.298